Conformers (computed, gas phase, atoms numbered as in the SMILES, hydrogens last, machine-learned potential, ±0.4 kJ/mol)

CSc1ccc2sccc2c1:

conformer,shape,relative energy (kJ/mol)
1,C1-S2-C3-C4 -61°,0.0
2,C1-S2-C3-C4 -119°,1.3

O=C(O)c1cnoc1:

conformer,shape,relative energy (kJ/mol)
1,O1-C2-O3-H9 0°; O1-C2-C4-C5 180°,0.0
2,O1-C2-O3-H9 180°; O1-C2-C4-C5 179°,27.6

CP(C)[C@]1(C)CO[C@H]2CCC[C@@H]21:

conformer,shape,relative energy (kJ/mol)
1,C1-P2-C4-C5 -44°,0.0
2,C1-P2-C4-C5 69°,6.6
3,C1-P2-C4-C5 -67°,11.7

CP(C)[C@]1(C)CO[C@@H]2CCC[C@H]21:

conformer,shape,relative energy (kJ/mol)
1,C1-P2-C4-C5 -177°,0.0
2,C1-P2-C4-C5 173°,0.7

CC(=O)C[C@H](F)c1ccncc1:

conformer,shape,relative energy (kJ/mol)
1,C1-C2-C4-C5 -163°; C2-C4-C5-F6 -165°; C4-C5-C7-C8 -91°,0.0
2,C1-C2-C4-C5 115°; C2-C4-C5-F6 -63°; C4-C5-C7-C8 98°,2.2
3,C1-C2-C4-C5 109°; C2-C4-C5-F6 -62°; C4-C5-C7-C8 94°,2.4
4,C1-C2-C4-C5 -54°; C2-C4-C5-F6 76°; C4-C5-C7-C8 -43°,7.8

COC(O)(Cc1ccc(C#N)cc1)OC:

conformer,shape,relative energy (kJ/mol)
1,C1-O2-C3-O4 -174°; O2-C3-O4-H19 11°; O2-C3-C5-C6 51°; C3-C5-C6-C7 -107°; O2-C3-O14-C15 -64°,0.0
2,C1-O2-C3-O4 44°; O2-C3-O4-H19 -176°; O2-C3-C5-C6 175°; C3-C5-C6-C7 -97°; O2-C3-O14-C15 -58°,3.1
3,C1-O2-C3-O4 -54°; O2-C3-O4-H19 109°; O2-C3-C5-C6 -57°; C3-C5-C6-C7 -113°; O2-C3-O14-C15 49°,5.8
4,C1-O2-C3-O4 -61°; O2-C3-O4-H19 -74°; O2-C3-C5-C6 166°; C3-C5-C6-C7 72°; O2-C3-O14-C15 -52°,7.0
5,C1-O2-C3-O4 63°; O2-C3-O4-H19 47°; O2-C3-C5-C6 -174°; C3-C5-C6-C7 -87°; O2-C3-O14-C15 -63°,9.1